Deprotonation enthalpies (calculated, gas phase, 298.15 K, machine-learned potential, ±0.5 kcal/mol)

O=C1CCCCN1O:

ion formed	atom	deprotonation enthalpy (kcal/mol)
O=C1CCCCN1[O-]	O	363.0
O=C1[CH-]CCCN1O	C	366.7

O=CN1CCCCC1=O:

ion formed	atom	deprotonation enthalpy (kcal/mol)
O=CN1CCC[CH-]C1=O	C	357.1

C#CC1CC(=O)N(F)C1:

ion formed	atom	deprotonation enthalpy (kcal/mol)
C#CC1[CH-]C(=O)N(F)C1	C	354.8
[C-]#CC1CC(=O)N(F)C1	C	366.2

C#CC1CC(=O)N(O)C1:

ion formed	atom	deprotonation enthalpy (kcal/mol)
C#CC1CC(=O)N([O-])C1	O	352.8
C#CC1[CH-]C(=O)N(O)C1	C	358.1
[C-]#CC1CC(=O)N(O)C1	C	368.2

C#CC1CNC(=O)C1:

ion formed	atom	deprotonation enthalpy (kcal/mol)
C#CC1C[N-]C(=O)C1	N	356.5
C#CC1[CH-]C(=O)NC1	C	370.3
[C-]#CC1CNC(=O)C1	C	371.2

C#CN1CC(F)CC1=O:

ion formed	atom	deprotonation enthalpy (kcal/mol)
C#CN1CC(F)[CH-]C1=O	C	351.7
[C-]#CN1CC(F)CC1=O	C	369.5